Conformers, calculated (isolated molecules, atoms numbered as in the SMILES, hydrogens last, ±0.1 kcal/mol)

**CP(C)C1(SCCC(=O)[C@]23CSCC[C@H]2NCS3)CCCC1**

conformer: shape | energy above the lowest (kcal/mol)
1: C1-P2-C4-S5 -45°; P2-C4-S5-C6 -166°; C4-S5-C6-C7 92°; S5-C6-C7-C8 61°; C6-C7-C8-O9 25° | 0.00
2: C1-P2-C4-S5 46°; P2-C4-S5-C6 -92°; C4-S5-C6-C7 163°; S5-C6-C7-C8 178°; C6-C7-C8-O9 -72°; C8 on C10 axial; S18 on C10 equatorial; N16 on C15 axial | 0.32
3: C1-P2-C4-S5 -73°; P2-C4-S5-C6 -65°; C4-S5-C6-C7 -128°; S5-C6-C7-C8 72°; C6-C7-C8-O9 -82°; C8 on C10 equatorial; S18 on C10 axial; N16 on C15 equatorial; hydrogen bond N16-H···O9 2.22 Å | 1.89
4: C1-P2-C4-S5 -69°; P2-C4-S5-C6 -62°; C4-S5-C6-C7 104°; S5-C6-C7-C8 179°; C6-C7-C8-O9 18° | 2.45
5: C1-P2-C4-S5 -43°; P2-C4-S5-C6 -151°; C4-S5-C6-C7 -71°; S5-C6-C7-C8 -177°; C6-C7-C8-O9 37° | 3.04

**CP(C)[C@]1(Sc2cncnn2)C[C@H](O)c2cnccc2S1**

1: C1-P2-C4-S5 -177°; P2-C4-S5-C6 -64°; C4-S5-C6-C7 114°; C12-C13-O14-H33 76° | 0.00
2: C1-P2-C4-S5 59°; P2-C4-S5-C6 178°; C4-S5-C6-C7 -97°; C12-C13-O14-H33 -78° | 0.88
3: C1-P2-C4-S5 58°; P2-C4-S5-C6 -178°; C4-S5-C6-C7 -95°; C12-C13-O14-H33 -79° | 0.88
4: C1-P2-C4-S5 -61°; P2-C4-S5-C6 152°; C4-S5-C6-C7 -81°; C12-C13-O14-H33 -68° | 1.82